Computed bond dissociation enthalpy by substituent (isolated molecules, 298.15 K, from a machine-learned potential, ±0.5 kcal/mol)

| substituent | molecule | product | bond dissociation enthalpy (kcal/mol) |
| --- | --- | --- | --- |
| ethynyl | C#CC(NC(=O)c1ccccc1)[N+](=O)[O-] | C#C[C](NC(=O)c1ccccc1)[N+](=O)[O-] + [H] | 82.4 |
| methoxycarbonyl | COC(=O)C(NC(=O)c1ccccc1)[N+](=O)[O-] | COC(=O)[C](NC(=O)c1ccccc1)[N+](=O)[O-] + [H] | 91.3 |
| cyano | N#CC(NC(=O)c1ccccc1)[N+](=O)[O-] | N#C[C](NC(=O)c1ccccc1)[N+](=O)[O-] + [H] | 91.7 |
| fluoro | O=C(NC(F)[N+](=O)[O-])c1ccccc1 | O=C(N[C](F)[N+](=O)[O-])c1ccccc1 + [H] | 103.1 |
| chloro | O=C(NC(Cl)[N+](=O)[O-])c1ccccc1 | O=C(N[C](Cl)[N+](=O)[O-])c1ccccc1 + [H] | 91.2 |
| methylthio | CSC(NC(=O)c1ccccc1)[N+](=O)[O-] | CS[C](NC(=O)c1ccccc1)[N+](=O)[O-] + [H] | 91.3 |
| aminomethyl | NCC(NC(=O)c1ccccc1)[N+](=O)[O-] | NC[C](NC(=O)c1ccccc1)[N+](=O)[O-] + [H] | 90.0 |
| acetoxy | CC(=O)OC(NC(=O)c1ccccc1)[N+](=O)[O-] | CC(=O)O[C](NC(=O)c1ccccc1)[N+](=O)[O-] + [H] | 92.5 |

| substituent | molecule | product | bond dissociation enthalpy (kcal/mol) |
| --- | --- | --- | --- |
| vinyl | C=Cc1ccccc1C | C=Cc1cc[c]cc1C + [H] | 112.7 |
| amino | Cc1ccccc1N | Cc1c[c]ccc1N + [H] | 113.4 |
| carbamoyl | Cc1ccccc1C(N)=O | Cc1c[c]ccc1C(N)=O + [H] | 112.7 |
| H | toluene (Cc1ccccc1) | Cc1c[c]ccc1 + [H] | 112.4 |
| carboxy | Cc1ccccc1C(=O)O | Cc1c[c]ccc1C(=O)O + [H] | 112.6 |
| methylthio | CSc1ccccc1C | CSc1cc[c]cc1C + [H] | 112.6 |
| benzyl | Cc1ccccc1Cc1ccccc1 | Cc1c[c]ccc1Cc1ccccc1 + [H] | 112.7 |
| formyl | Cc1ccccc1C=O | Cc1c[c]ccc1C=O + [H] | 112.6 |